Proton affinities, computed (gas phase, 298.15 K, from a machine-learned potential, ±2 kJ/mol)

**CSc1cccc(C=CCC(=O)O)c1**

ion formed                  atom  proton affinity (kJ/mol)
C[SH+]c1cccc(C=CCC(=O)O)c1  S     851
CSc1cccc(C=CCC(O)=[OH+])c1  O     840

**CSc1cccc(C=CCC2CC2)c1**

ion formed                 atom  proton affinity (kJ/mol)
C[SH+]c1cccc(C=CCC2CC2)c1  S     855